Calculated geometry and vibrations (isolated molecules, Å, at the energy minimum)

CO/C(CC#N)=N/Cc1ccncc1, C10H11N3O

25
C10H11N3O
C 1.985 -2.124 2.154
O 0.723 -2.340 1.519
C 0.074 -1.230 1.140
C -1.248 -1.597 0.492
C -2.380 -1.302 1.368
N -3.272 -1.048 2.059
N 0.559 -0.076 1.316
C -0.221 1.070 0.864
C -0.071 1.320 -0.617
C 1.141 1.116 -1.272
C 1.221 1.374 -2.634
N 0.197 1.809 -3.374
C -0.960 2.002 -2.738
C -1.142 1.774 -1.379
H 2.353 -3.113 2.402
H 2.666 -1.615 1.476
H 1.858 -1.519 3.047
H -1.244 -2.659 0.261
H -1.370 -1.038 -0.436
H -1.282 0.976 1.109
H 0.147 1.942 1.405
H 2.004 0.757 -0.730
H 2.155 1.225 -3.160
H -1.784 2.351 -3.346
H -2.110 1.946 -0.926

Vibrational wavenumbers, cm⁻¹: 16, 17, 54, 63, 110, 182, 185, 217, 224, 291, 314, 352, 377, 382, 435, 478, 490, 582, 640, 676, 723, 749, 806, 840, 858, 892, 921, 956, 982, 1007, 1008, 1019, 1062, 1090, 1099, 1114, 1186, 1212, 1227, 1229, 1241, 1251, 1270, 1312, 1347, 1369, 1386, 1445, 1470, 1481, 1492, 1507, 1519, 1531, 1609, 1647, 1733, 2300, 3034, 3062, 3074, 3083, 3139, 3143, 3170, 3174, 3177, 3187, 3205
Zero-point energy: 523 kJ/mol
Entropy at 298.15 K (vibrations below 60 cm^-1 counted as 60): 481.5 J/(mol K)
Rotational constants (GHz): 1.058, 0.452, 0.357

N#CCCOCc1ccco1, C8H9NO2

20
C8H9NO2
N -1.408 -1.033 -4.300
C -0.624 -1.219 -3.471
C 0.364 -1.424 -2.414
C 0.374 -0.256 -1.441
O 1.376 -0.540 -0.494
C 1.511 0.476 0.488
C 0.334 0.591 1.385
C -0.643 1.525 1.521
C -1.518 1.049 2.549
C -1.004 -0.138 2.952
O 0.125 -0.435 2.257
H 1.349 -1.538 -2.863
H 0.131 -2.343 -1.879
H -0.604 -0.151 -0.964
H 0.597 0.678 -1.969
H 1.678 1.447 0.010
H 2.397 0.208 1.058
H -0.727 2.437 0.956
H -2.404 1.523 2.931
H -1.305 -0.859 3.688

Vibrational wavenumbers, cm⁻¹: 29, 49, 55, 100, 126, 192, 269, 306, 357, 372, 495, 535, 611, 642, 754, 766, 802, 832, 884, 900, 937, 941, 975, 1021, 1036, 1092, 1099, 1115, 1145, 1187, 1238, 1252, 1262, 1304, 1316, 1327, 1396, 1428, 1438, 1485, 1487, 1534, 1545, 1640, 2302, 3001, 3025, 3053, 3078, 3119, 3130, 3256, 3269, 3293
Zero-point energy: 418 kJ/mol
Entropy at 298.15 K (vibrations below 60 cm^-1 counted as 60): 432.0 J/(mol K)
Rotational constants (GHz): 2.246, 0.511, 0.467